Interaction energies (computed, isolated molecules, molecules kept rigid in the shapes that they have in contact, zero with the same shapes far apart, machine-learned potential, ±0.4 kJ/mol)

**CC(O)(O)S and methyl formate, COC=O, H···O**

{"distance_angstrom": 1.49, "interaction_energy_kj_per_mol": -10.4}
{"distance_angstrom": 1.69, "interaction_energy_kj_per_mol": -27.6}
{"distance_angstrom": 1.89, "interaction_energy_kj_per_mol": -31.3}
{"distance_angstrom": 2.09, "interaction_energy_kj_per_mol": -29.4}
{"distance_angstrom": 2.29, "interaction_energy_kj_per_mol": -25.5}
{"distance_angstrom": 2.59, "interaction_energy_kj_per_mol": -19.3}
{"distance_angstrom": 2.89, "interaction_energy_kj_per_mol": -14.2}
{"distance_angstrom": 3.39, "interaction_energy_kj_per_mol": -8.4}
{"distance_angstrom": 3.89, "interaction_energy_kj_per_mol": -5.1}
{"distance_angstrom": 4.89, "interaction_energy_kj_per_mol": -2.1}
{"distance_angstrom": 5.89, "interaction_energy_kj_per_mol": -0.9}
{"distance_angstrom": 7.89, "interaction_energy_kj_per_mol": -0.3}

**formamide, NC=O and ethylene oxide, C1CO1, H···O**

{"distance_angstrom": 1.51, "interaction_energy_kj_per_mol": -13.4}
{"distance_angstrom": 1.71, "interaction_energy_kj_per_mol": -34.1}
{"distance_angstrom": 1.91, "interaction_energy_kj_per_mol": -38.6}
{"distance_angstrom": 2.11, "interaction_energy_kj_per_mol": -36.2}
{"distance_angstrom": 2.31, "interaction_energy_kj_per_mol": -31.4}
{"distance_angstrom": 2.61, "interaction_energy_kj_per_mol": -23.9}
{"distance_angstrom": 2.91, "interaction_energy_kj_per_mol": -17.8}
{"distance_angstrom": 3.41, "interaction_energy_kj_per_mol": -10.9}
{"distance_angstrom": 3.91, "interaction_energy_kj_per_mol": -7.0}
{"distance_angstrom": 4.91, "interaction_energy_kj_per_mol": -3.3}
{"distance_angstrom": 5.91, "interaction_energy_kj_per_mol": -1.7}
{"distance_angstrom": 7.91, "interaction_energy_kj_per_mol": -0.7}

**ethane, CC and benzene, c1ccccc1, C···C**

{"distance_angstrom": 3.26, "interaction_energy_kj_per_mol": -3.4}
{"distance_angstrom": 3.46, "interaction_energy_kj_per_mol": -7.8}
{"distance_angstrom": 3.66, "interaction_energy_kj_per_mol": -8.7}
{"distance_angstrom": 3.86, "interaction_energy_kj_per_mol": -8.2}
{"distance_angstrom": 4.06, "interaction_energy_kj_per_mol": -7.1}
{"distance_angstrom": 4.36, "interaction_energy_kj_per_mol": -5.3}
{"distance_angstrom": 4.66, "interaction_energy_kj_per_mol": -3.8}
{"distance_angstrom": 5.16, "interaction_energy_kj_per_mol": -2.2}
{"distance_angstrom": 5.66, "interaction_energy_kj_per_mol": -1.3}
{"distance_angstrom": 6.66, "interaction_energy_kj_per_mol": -0.5}
{"distance_angstrom": 7.66, "interaction_energy_kj_per_mol": -0.2}
{"distance_angstrom": 9.66, "interaction_energy_kj_per_mol": -0.1}

**N[C@@](O)([SiH3])CO and methyl formate, COC=O, O···C**

{"distance_angstrom": 2.54, "interaction_energy_kj_per_mol": -12.1}
{"distance_angstrom": 2.74, "interaction_energy_kj_per_mol": -22.6}
{"distance_angstrom": 2.94, "interaction_energy_kj_per_mol": -25.0}
{"distance_angstrom": 3.14, "interaction_energy_kj_per_mol": -23.7}
{"distance_angstrom": 3.34, "interaction_energy_kj_per_mol": -20.8}
{"distance_angstrom": 3.64, "interaction_energy_kj_per_mol": -16.0}
{"distance_angstrom": 3.94, "interaction_energy_kj_per_mol": -11.9}
{"distance_angstrom": 4.44, "interaction_energy_kj_per_mol": -7.1}
{"distance_angstrom": 4.94, "interaction_energy_kj_per_mol": -4.3}
{"distance_angstrom": 5.94, "interaction_energy_kj_per_mol": -1.8}
{"distance_angstrom": 6.94, "interaction_energy_kj_per_mol": -0.9}
{"distance_angstrom": 8.94, "interaction_energy_kj_per_mol": -0.3}